A distorted molecule: calculated positions (Å) and forces (eV/Å, ±0.009); atoms in the order of the SMILES, hydrogens last

N=C([SiH3])COC(F)(F)F

Energy above the relaxed shape: 0.157 eV

15
positions, forces
N 1.865 -1.103 -1.261 0.456 -0.114 -0.021
C 1.095 -0.501 -0.440 0.879 -0.361 0.961
Si 1.606 -0.053 1.363 -0.217 0.357 -0.689
C -0.248 -0.166 -0.951 -0.846 1.853 0.343
O -1.150 0.009 0.189 2.243 -1.133 0.052
C -2.282 0.599 -0.041 -1.622 0.002 1.067
F -2.156 1.848 -0.394 0.272 1.528 -0.639
F -3.009 0.002 -0.967 -0.401 -0.450 -0.708
F -2.993 0.592 1.096 0.122 -0.151 -0.105
H 2.795 -1.273 -0.851 -0.432 0.098 -0.153
H 1.343 1.400 1.544 0.144 -0.248 0.098
H 3.051 -0.376 1.453 -0.159 0.050 -0.003
H 0.820 -0.838 2.312 -0.043 -0.102 0.170
H -0.193 0.803 -1.496 -0.072 -0.572 0.265
H -0.636 -0.917 -1.587 -0.324 -0.756 -0.638